Calculated reaction thermochemistry (gas phase, 298.15 K, ±3 kJ/mol)

reaction: type, ΔH (kJ/mol), ΔG (kJ/mol)
OCN1CCCCC1 + ClCl = OCN1CCCC(Cl)C1 + Cl: chlorination of a saturated carbon, -133.8, -131.8
ON1CCC(Br)CC1 + ClCl = ON1CCC(Cl)(Br)CC1 + Cl: chlorination of a saturated carbon, -118.1, -114.3
ON1CCC(F)CC1 + ClCl = ON1CCC(F)(Cl)CC1 + Cl: chlorination of a saturated carbon, -139.3, -135.4
ON1CCC(S)CC1 + ClCl = ON1CCC(S)(Cl)CC1 + Cl: chlorination of a saturated carbon, -122.2, -117.6
ON1CCCCC1 + ClCl = ON1CCCCC1Cl + Cl: chlorination of a saturated carbon, -132.3, -129.9
SC1CCN(Br)CC1 + ClCl = SC1(Cl)CCN(Br)CC1 + Cl: chlorination of a saturated carbon, -124.0, -120.0
SC1CCN(Cl)CC1 + ClCl = SC1(Cl)CCN(Cl)CC1 + Cl: chlorination of a saturated carbon, -123.8, -119.9
SC1CCNCC1 + ClCl = SC1CCNCC1Cl + Cl: chlorination of a saturated carbon, -130.9, -128.1
BrN1CCNCC1 + ClCl = ClC1CNCCN1Br + Cl: chlorination of a saturated carbon, -145.6, -143.5
C#CN1CCN(F)CC1 + ClCl = C#CN1CCN(F)CC1Cl + Cl: chlorination of a saturated carbon, -121.3, -118.6
C#CN1CCN(N)CC1 + [H][H] = C=CN1CCN(N)CC1: hydrogenation of the C#C bond to C=C, -196.0, -157.0
C#CN1CCN(S)CC1 + ClCl = C#CN1CCN(S)CC1Cl + Cl: chlorination of a saturated carbon, -115.8, -112.6